Computed electron affinities of radicals (gas phase, 298.15 K, from a machine-learned potential, ±2 kJ/mol):

radical,anion,electron affinity (kJ/mol)
CCC1CC[C](C#N)C1,CCC1CC[C-](C#N)C1,107.2
[NH]Cc1ncns1,[NH-]Cc1ncns1,133.9
C[N]c1cccc(S)c1,C[N-]c1cccc(S)c1,178.0
CC(C)c1ccc(O[C](O)S(N)(=O)=O)c(O)c1,CC(C)c1ccc(O[C-](O)S(N)(=O)=O)c(O)c1,210.1
CNc1cccc([S])c1,CNc1cccc([S-])c1,217.7
[CH2]C(=O)c1nc(-c2ccccc2)co1,[CH2-]C(=O)c1nc(-c2ccccc2)co1,221.8
C[Si](C)(C)c1ncc(CC[O])cn1,C[Si](C)(C)c1ncc(CC[O-])cn1,235.2
CS(=O)(=O)CS(=O)(=O)N[CH]C(=O)O,CS(=O)(=O)CS(=O)(=O)N[CH-]C(=O)O,244.3
[CH2]S(=O)(=O)CS(=O)(=O)NCC(=O)O,[CH2-]S(=O)(=O)CS(=O)(=O)NCC(=O)O,304.2
CC(C)c1ccc(OC(O)S(N)(=O)=O)c([O])c1,CC(C)c1ccc(OC(O)S(N)(=O)=O)c([O-])c1,312.7
CS(=O)(=O)[CH]S(=O)(=O)NCC(=O)O,CS(=O)(=O)[CH-]S(=O)(=O)NCC(=O)O,378.1
CC(C)c1ccc(OC(O)S([NH])(=O)=O)c(O)c1,CC(C)c1ccc(OC(O)S([NH-])(=O)=O)c(O)c1,406.4
CS(=O)(=O)CS(=O)(=O)[N]CC(=O)O,CS(=O)(=O)CS(=O)(=O)[N-]CC(=O)O,422.9
CS(=O)(=O)CS(=O)(=O)NCC([O])=O,CS(=O)(=O)CS(=O)(=O)NCC(=O)[O-],433.0